Bond lengths and angles of N[C@@]12CS[C@@H]1CCC[C@]2(B(O)O)C(F)F, computed (isolated molecules, atoms numbered as in the SMILES, hydrogens last)

{"bond": "N1-C2", "length_angstrom": 1.473}
{"bond": "C2-C3", "length_angstrom": 1.549}
{"bond": "C3-S4", "length_angstrom": 1.840}
{"bond": "S4-C5", "length_angstrom": 1.848}
{"bond": "C5-C6", "length_angstrom": 1.525}
{"bond": "C6-C7", "length_angstrom": 1.522}
{"bond": "C7-C8", "length_angstrom": 1.522}
{"bond": "C8-C9", "length_angstrom": 1.543}
{"bond": "C9-B10", "length_angstrom": 1.617}
{"bond": "B10-O11", "length_angstrom": 1.346}
{"bond": "B10-O12", "length_angstrom": 1.367}
{"bond": "C9-C13", "length_angstrom": 1.515}
{"bond": "C13-F14", "length_angstrom": 1.365}
{"bond": "C13-F15", "length_angstrom": 1.372}
{"bond": "C5-C2", "length_angstrom": 1.552}
{"bond": "C9-C2", "length_angstrom": 1.548}

{"angle": "N1-C2-C3", "value_degrees": 110.6}
{"angle": "N1-C2-C5", "value_degrees": 106.8}
{"angle": "N1-C2-C9", "value_degrees": 109.9}
{"angle": "C3-C2-C5", "value_degrees": 93.4}
{"angle": "C3-C2-C9", "value_degrees": 119.4}
{"angle": "C5-C2-C9", "value_degrees": 115.2}
{"angle": "C2-C3-S4", "value_degrees": 90.4}
{"angle": "C3-S4-C5", "value_degrees": 75.4}
{"angle": "S4-C5-C6", "value_degrees": 111.2}
{"angle": "S4-C5-C2", "value_degrees": 90.0}
{"angle": "C6-C5-C2", "value_degrees": 115.5}
{"angle": "C5-C6-C7", "value_degrees": 112.0}
{"angle": "C6-C7-C8", "value_degrees": 109.3}
{"angle": "C7-C8-C9", "value_degrees": 110.8}